# Tautomeric equilibria (computed, gas phase, 298.15 K, machine-learned potential, ±2 kJ/mol)

tautomer A: tautomer B | ΔH (A to B) (kJ/mol) | ΔG (A to B) (kJ/mol)
- O=C(C=C(O)OC(F)(F)F)C1CO1: O=C(CC(=O)C1CO1)OC(F)(F)F | -20.9 | -23.0
- O=C(CC(O)=C1CO1)OC(F)(F)F: O=C(CC(=O)C1CO1)OC(F)(F)F | -81.4 | -79.9
- O=C(C=C(O)C1CO1)OC(F)(F)F: O=C(CC(=O)C1CO1)OC(F)(F)F | 12.1 | 10.8
- OC(=CC(O)=C1CO1)OC(F)(F)F: O=C(CC(=O)C1CO1)OC(F)(F)F | -153.4 | -150.6
- C#CC1CC(CC)=C(O)O1: C#CC1CC(CC)C(=O)O1 | -101.2 | -97.7